Calculated heats of reaction (isolated molecules, 298.15 K, ±3 kJ/mol)

reaction,ΔH (kJ/mol),Gibbs energy of reaction (kJ/mol)
CC(=O)OCC(=O)OCC=O + methanol (CO) -> COC(O)COC(=O)COC(C)=O,-52,2
CC(=O)OCC(=O)OCC=O + hydrogen cyanide (C#N) -> CC(=O)OCC(=O)OCC(O)C#N,-68,-18
CC(=O)OCC(=O)OCC=O + water (O) -> acetic acid (CC(=O)O) + O=CCOC(=O)CO,7,0
CC(=O)OCC(=O)OCC=O + chlorine (ClCl) -> O=CCOC(=O)COC(=O)CCl + hydrogen chloride (Cl),-88,-84
CC(=O)OCC(=O)OCCCO + chlorine (ClCl) -> CC(=O)OCC(=O)OCC(Cl)CO + hydrogen chloride (Cl),-124,-119
CC(=O)OCC(=O)OCCCO + methane (C) -> 1-propanol (CCCO) + COC(=O)COC(C)=O,35,19
CC(=O)OCC(=O)OCCCO + methane (C) -> CCCOC(=O)COC(C)=O + methanol (CO),34,21
CC(=O)OCC(=O)OCCCO -> C=CCOC(=O)COC(C)=O + water (O),52,1
CC(=O)OCC(=O)OCCO -> C=COC(=O)COC(C)=O + water (O),46,-6
CC(=O)OCC(=O)OCCO + water (O) -> CC(=O)OCC(=O)O + ethylene glycol (OCCO),24,13
CC(=O)OCC(=O)OCCO + water (O) -> acetic acid (CC(=O)O) + O=C(CO)OCCO,14,2
CC(=O)OCC(=O)OCCO -> CC(=O)OCC(=O)OCC=O + hydrogen ([H][H]),91,51
CC(=O)OCC(=O)OCCc1ccccc1 + water (O) -> CC(=O)OCC(=O)O + (2-hydroxyethyl)benzene (OCCc1ccccc1),20,8
CC(=O)OCC(=O)OCCc1ccccc1 + nitric acid (O[N+](=O)[O-]) -> CC(=O)OCC(=O)OCCc1ccccc1[N+](=O)[O-] + water (O),-116,-110
CC(=O)OCC(=O)OCCc1ccccc1 + chlorine (ClCl) -> CC(=O)OCC(=O)OCCc1ccccc1Cl + hydrogen chloride (Cl),-130,-126
CC(=O)OCC(=O)OCCc1ccccc1 + chlorine (ClCl) -> CC(=O)OCC(=O)OCC(Cl)c1ccccc1 + hydrogen chloride (Cl),-118,-116
CC(=O)OCC(=O)OCCl + water (O) -> acetic acid (CC(=O)O) + O=C(CO)OCCl,0,-7
CC(=O)OCC(=O)OCCl + chlorine (ClCl) -> CC(=O)OCC(=O)OC(Cl)Cl + hydrogen chloride (Cl),-111,-107
CC(=O)OCC(=O)OCCl + water (O) -> CC(=O)OCC(=O)O + OCCl,-4,-10
CC(=O)OCC(=O)OCCl + methane (C) -> ethane (CC) + O=COCC(=O)OCCl,45,43
CC(=O)OCC(=O)OCF + methane (C) -> CC(=O)OCF + methyl acetate (COC(C)=O),6,-6
CC(=O)OCC(=O)OCF + chlorine (ClCl) -> O=C(CCl)OCC(=O)OCF + hydrogen chloride (Cl),-93,-88
CC(=O)OCC(=O)OCF + water (O) -> acetic acid (CC(=O)O) + O=C(CO)OCF,7,0
CC(=O)OCC(=O)OCF + chlorine (ClCl) -> CC(=O)OC(Cl)C(=O)OCF + hydrogen chloride (Cl),-101,-98
CC(=O)OCC(=O)OCN(C)C + chlorine (ClCl) -> CC(=O)OC(Cl)C(=O)OCN(C)C + hydrogen chloride (Cl),-104,-101
CC(=O)OCC(=O)OCN(C)C + water (O) -> acetic acid (CC(=O)O) + CN(C)COC(=O)CO,9,-1
CC(=O)OCC(=O)OCN(C)C + chlorine (ClCl) -> CC(=O)OCC(=O)OC(Cl)N(C)C + hydrogen chloride (Cl),-129,-127
CC(=O)OCC(=O)OCN(C)C + methane (C) -> ethane (CC) + CN(C)COC(=O)COC=O,47,44
CC(=O)OCC(=O)OCO + chlorine (ClCl) -> CC(=O)OCC(=O)OC(O)Cl + hydrogen chloride (Cl),-120,-116
CC(=O)OCC(=O)OCO + water (O) -> acetic acid (CC(=O)O) + O=C(CO)OCO,6,-1
CC(=O)OCC(=O)OCO + methane (C) -> ethane (CC) + O=COCC(=O)OCO,44,43
CC(=O)OCC(=O)OCO + methane (C) -> CC(=O)OCO + methyl acetate (COC(C)=O),6,-7
CC(=O)OCC(=O)OCS + water (O) -> CC(=O)OCC(=O)O + OCS,15,6
CC(=O)OCC(=O)OCS + methane (C) -> CC(=O)OCS + methyl acetate (COC(C)=O),7,-7
CC(=O)OCC(=O)OCS + water (O) -> acetic acid (CC(=O)O) + O=C(CO)OCS,7,-1
CC(=O)OCC(=O)OCS + chlorine (ClCl) -> CC(=O)OC(Cl)C(=O)OCS + hydrogen chloride (Cl),-102,-100
CC(=O)OCC(=O)OCc1ccccc1 + chlorine (ClCl) -> CC(=O)OCC(=O)OCc1ccccc1Cl + hydrogen chloride (Cl),-125,-121
CC(=O)OCC(=O)OCc1ccccc1 + chlorine (ClCl) -> CC(=O)OCC(=O)OC(Cl)c1ccccc1 + hydrogen chloride (Cl),-121,-119
CC(=O)OCC(=O)OCc1ccccc1 + water (O) -> acetic acid (CC(=O)O) + O=C(CO)OCc1ccccc1,6,-3
CC(=O)OCC(=O)OCc1ccccc1 + nitric acid (O[N+](=O)[O-]) -> CC(=O)OCC(=O)OCc1ccccc1[N+](=O)[O-] + water (O),-122,-111
CC(=O)OCOC(=O)CC(C)(C)C + chlorine (ClCl) -> CC(=O)OCOC(=O)CC(C)(C)CCl + hydrogen chloride (Cl),-118,-115
CC(=O)OCOC(=O)CC(C)(C)C + methane (C) -> isobutane (CC(C)C) + CCC(=O)OCOC(C)=O,20,8
CC(=O)OCOC(=O)CC(C)(C)C + chlorine (ClCl) -> CC(=O)OC(Cl)OC(=O)CC(C)(C)C + hydrogen chloride (Cl),-117,-114
CC(=O)OCOC(=O)CC(C)(C)C + water (O) -> acetic acid (CC(=O)O) + CC(C)(C)CC(=O)OCO,-5,-11
CC(=O)OCOC(=O)CC1CC1 + hydrogen ([H][H]) -> CC(=O)OCOC(=O)CC(C)C,-161,-126
CC(=O)OCOC(=O)CC1CC1 + methane (C) -> CC(=O)OCOC=O + ethylcyclopropane (CCC1CC1),41,32
CC(=O)OCOC(=O)CC1CC1 + hydrogen ([H][H]) -> CCCCC(=O)OCOC(C)=O,-151,-118
CC(=O)OCOC(=O)CC1CC1 + methane (C) -> ethane (CC) + O=COCOC(=O)CC1CC1,43,42